Proton affinities, calculated (gas phase, 298.15 K, ±0.5 kcal/mol)

**CC(C=O)CCl**

ion formed: atom, proton affinity (kcal/mol)
CC(C=[OH+])CCl: O, 189.9

**NC(=O)c1ccc(S)s1**

NC(=[OH+])c1ccc(S)s1: O, 212.5
NC(=O)c1ccc([SH2+])s1: S, 184.1

**Nc1ccc2nc(Br)[nH]c2c1**

Nc1ccc2[nH+]c(Br)[nH]c2c1: N, 228.0
[NH3+]c1ccc2nc(Br)[nH]c2c1: N, 210.8

**CCC(O)(C#N)CB(O)O**

CCC(O)(C#[NH+])CB(O)O: N, 193.0
CCC([OH2+])(C#N)CB(O)O: O, 191.2

**COC(=O)CC(=O)N(C)CC(=O)O**

COC(=O)CC(=[OH+])N(C)CC(=O)O: O, 224.1

**CC(C#N)CC[N+](=O)[O-]**

CC(C#[NH+])CC[N+](=O)[O-]: N, 191.5